## Enthalpies of isomers (computed, isolated molecules, 298.15 K)

### C5H10O2S (±0.016 eV)

isomer: enthalpy above the lowest of these (eV)
C[C@H](S)CCC(=O)O: 0.000
C[C@H](CCS)C(=O)O: 0.069
CS[C@H](C)CC(=O)O: 0.139
CSC[C@H](C)C(=O)O: 0.173
CC(=O)OC[C@H](C)S: 0.360
COC(=O)C[C@H](C)S: 0.456
COC(=O)[C@H](C)CS: 0.487
CC(=O)C[C@H](O)CS: 0.703
C=CCCC(O)(O)S: 1.214
COC(=S)CCCO: 1.367
OCCC(=S)CCO: 1.543
COCC(=S)CCO: 2.100

### C8H11NO2S (±0.02 eV)

CC[C@H](Nc1cccs1)C(=O)O: 0.000
NS(=O)(=O)CCc1ccccc1: 0.085
CS(=O)(=O)Cc1ccc(N)cc1: 0.192
CS(=O)(=O)NCc1ccccc1: 0.349
CNS(=O)(=O)Cc1ccccc1: 0.383
CC(=O)NCSCc1ccco1: 0.424

### C6H9F3O2S (±0.01 eV)

CS(=O)(=O)C/C=C/CC(F)(F)F: 0.000
CS(=O)(=O)C/C=C\CC(F)(F)F: 0.056

### C11H13NO2 (±0.01 eV)

NC(=O)c1cccc(/C=C/CCO)c1: 0.000
NC(=O)c1cccc(/C=C\CCO)c1: 0.001

### C17H20FN5O (±0.015 eV)

CCO[C@H]1C[C@H](F)Cc2c(/C=N/c3ncncc3NC)cncc21: 0.000
CCO[C@H]1C[C@@H](F)Cc2c(/C=N/c3ncncc3NC)cncc21: 0.027
CCO[C@H]1C[C@@H](F)Cc2c(/C=N\c3ncncc3NC)cncc21: 0.233
CCO[C@H]1C[C@H](F)Cc2c(/C=N\c3ncncc3NC)cncc21: 0.259

### C11H12N2 (±0.01 eV)

N#CCc1cccc(/C=C/CN)c1: 0.000
N#CCc1cccc(/C=C\CN)c1: 0.071

### C12H16N4O2Si (±0.013 eV)

C[Si](C)(C)n1cc(/N=C/c2nc3c(o2)OCC3)cn1: 0.000
C[Si](C)(C)n1cc(/N=C\c2nc3c(o2)OCC3)cn1: 0.193

### C14H22N2O6S (±0.014 eV)

C#CCN[C@H]1C[C@@H]([N+](=O)[O-])[C@H](C(C)=O)O[C@@]1(C(C)C)S(C)(=O)=O: 0.000
C#CCN[C@H]1C[C@H]([N+](=O)[O-])[C@H](C(C)=O)O[C@]1(C(C)C)S(C)(=O)=O: 0.012
C#CCN[C@H]1C[C@H]([N+](=O)[O-])[C@@H](C(C)=O)O[C@@]1(C(C)C)S(C)(=O)=O: 0.108
C#CCN[C@H]1C[C@H]([N+](=O)[O-])[C@@H](C(C)=O)O[C@]1(C(C)C)S(C)(=O)=O: 0.152